Computed conformers (gas phase, atoms numbered as in the SMILES, hydrogens last, from a machine-learned potential, ±0.1 kcal/mol):

CC[C@H]1C=CCC[C@@H]1Cl

conformer: shape | ΔE (kcal/mol)
- 1: C1-C2-C3-C4 -63° | 0.00
- 2: C1-C2-C3-C4 69° | 0.10
- 3: C1-C2-C3-C4 61° | 0.79
- 4: C1-C2-C3-C4 174° | 1.95
- 5: C1-C2-C3-C4 -66° | 1.96

CC[C@H]1C=CCC[C@H]1N(C)C

- 1: C1-C2-C3-C4 62°; C7-C8-N9-C10 -57° | 0.00
- 2: C1-C2-C3-C4 -67°; C7-C8-N9-C10 -47° | 1.28
- 3: C1-C2-C3-C4 152°; C7-C8-N9-C10 -48° | 1.84
- 4: C1-C2-C3-C4 57°; C7-C8-N9-C10 33° | 1.91
- 5: C1-C2-C3-C4 151°; C7-C8-N9-C10 37° | 3.17